A distorted molecule: calculated forces (kcal/mol/Å, ±0.2) and positions (Å); atoms in the order of the SMILES, hydrogens last

**CC#C/C=C\c1cccc(CC(C)=O)c1**

Energy above the relaxed shape: 48.2 kcal/mol

atom Fx Fy Fz x y z
C1 54.7 30.2 -42.3 2.036 2.603 2.071
C2 -118.1 -109.1 41.5 1.091 1.658 2.419
C3 33.4 32.9 10.4 0.200 0.807 2.683
C4 96.9 103.4 -12.1 -0.833 -0.196 3.192
C5 -80.2 -85.1 97.9 -1.469 -0.905 2.317
C6 10.5 -17.8 -192.5 -1.486 -1.023 0.986
C7 14.5 80.0 -41.9 -2.077 -2.180 0.336
C8 3.2 -24.6 52.5 -2.186 -2.243 -1.104
C9 14.5 5.0 1.9 -1.525 -1.352 -1.905
C10 -13.5 3.7 -40.0 -0.810 -0.287 -1.308
C11 -18.1 0.1 -50.7 -0.113 0.754 -2.181
C12 -75.8 -136.4 -43.3 1.365 0.933 -1.846
C13 94.5 38.7 -28.2 2.120 -0.315 -2.183
O14 51.9 108.2 64.4 1.751 1.781 -1.175
C15 7.6 -22.4 70.8 -0.892 -0.080 0.023
H16 8.8 -3.8 7.3 3.012 2.340 2.447
H17 -5.8 5.4 11.9 2.176 2.626 0.970
H18 -7.5 13.0 2.4 1.831 3.587 2.439
H19 -9.7 -12.1 12.0 -0.915 -0.161 4.250
H20 18.2 24.2 -3.0 -2.168 -1.690 2.755
H21 -19.5 -34.6 29.2 -2.649 -2.840 0.884
H22 5.4 10.6 -2.5 -2.731 -3.109 -1.494
H23 -2.3 4.3 -4.5 -1.490 -1.514 -2.969
H24 11.7 9.5 41.0 -0.275 0.452 -3.293
H25 -5.0 2.5 3.9 -0.584 1.726 -2.077
H26 -26.6 -25.8 9.8 1.732 -1.242 -1.900
H27 -10.8 -5.8 9.0 2.327 -0.304 -3.274
H28 -28.4 -1.2 -3.9 3.173 -0.243 -1.764
H29 -4.6 7.1 -1.1 -0.321 0.726 0.454